## Conformers (computed, isolated molecules, atoms numbered as in the SMILES, hydrogens last, machine-learned potential, ±0.004 eV)

### N#CCC1C=COC=C1

| conformer | shape | energy above the lowest (eV) |
| --- | --- | --- |
| 1 | C2-C3-C4-C5 62° | 0.000 |
| 2 | C2-C3-C4-C5 61° | 0.028 |

### CCC[P@@](C)c1nnc[nH]1

| conformer | shape | energy above the lowest (eV) |
| --- | --- | --- |
| 1 | C1-C2-C3-P4 180°; C2-C3-P4-C5 -172°; C3-P4-C6-N7 -50° | 0.000 |
| 2 | C1-C2-C3-P4 -68°; C2-C3-P4-C5 -173°; C3-P4-C6-N7 -51° | 0.027 |
| 3 | C1-C2-C3-P4 66°; C2-C3-P4-C5 175°; C3-P4-C6-N7 -42° | 0.028 |
| 4 | C1-C2-C3-P4 179°; C2-C3-P4-C5 75°; C3-P4-C6-N7 -51° | 0.031 |

### CCN1C[C@@](C)(N)c2c1n[nH]c2Cc1nnon1

| conformer | shape | energy above the lowest (eV) |
| --- | --- | --- |
| 1 | C1-C2-N3-C4 68°; C4-C5-N7-H29 -68°; N11-C12-C13-C14 56°; C12-C13-C14-N15 -61° | 0.000 |
| 2 | C1-C2-N3-C4 -69°; C4-C5-N7-H29 -62°; N11-C12-C13-C14 54°; C12-C13-C14-N15 -59° | 0.019 |
| 3 | C1-C2-N3-C4 -69°; C4-C5-N7-H29 174°; N11-C12-C13-C14 -101°; C12-C13-C14-N15 82° | 0.034 |
| 4 | C1-C2-N3-C4 -68°; C4-C5-N7-H29 56°; N11-C12-C13-C14 -51°; C12-C13-C14-N15 62° | 0.039 |
| 5 | C1-C2-N3-C4 67°; C4-C5-N7-H29 -63°; N11-C12-C13-C14 77°; C12-C13-C14-N15 74° | 0.070 |

### CN(CB(O)OC(C)(C)C)c1nc(NCCC(=O)O)n[nH]1

| conformer | shape | energy above the lowest (eV) |
| --- | --- | --- |
| 1 | C1-N2-C3-B4 81°; N2-C3-B4-O5 17°; C3-B4-O5-H27 -2°; C3-B4-O6-C7 -176°; B4-O6-C7-C8 180° | 0.000 |
| 2 | C1-N2-C3-B4 -159°; N2-C3-B4-O5 34°; C3-B4-O5-H27 -11°; C3-B4-O6-C7 179°; B4-O6-C7-C8 -59° | 0.051 |
| 3 | C1-N2-C3-B4 82°; N2-C3-B4-O5 -18°; C3-B4-O5-H27 176°; C3-B4-O6-C7 -179°; B4-O6-C7-C8 58°; hydrogen bond O19-H···N12 1.79 Å | 0.065 |
| 4 | C1-N2-C3-B4 83°; N2-C3-B4-O5 6°; C3-B4-O5-H27 10°; C3-B4-O6-C7 -175°; B4-O6-C7-C8 176° | 0.077 |
| 5 | C1-N2-C3-B4 78°; N2-C3-B4-O5 -178°; C3-B4-O5-H27 2°; C3-B4-O6-C7 174°; B4-O6-C7-C8 -58° | 0.185 |